**Calculated effects of one substituent (isolated molecules, 298.15 K, ±0.02 eV)**

Bond dissociation enthalpy

| substituent | molecule | product | bond dissociation enthalpy (eV) |
| --- | --- | --- | --- |
| dimethylamino | C#CCC(=O)CN(C)C | C#CCC(=O)[CH]N(C)C + [H] | 3.317 |
| vinyl | C#CCC(=O)CC=C | C#CCC(=O)[CH]C=C + [H] | 3.481 |
| methylthio | C#CCC(=O)CSC | C#CCC(=O)[CH]SC + [H] | 3.626 |
| cyclopropyl | C#CCC(=O)CC1CC1 | C#CCC(=O)[CH]C1CC1 + [H] | 3.784 |
| oxiranyl | C#CCC(=O)CC1CO1 | C#CCC(=O)[CH]C1CO1 + [H] | 3.914 |
| formyl | C#CCC(=O)CC=O | C#CCC(=O)[CH]C=O + [H] | 3.921 |
| benzyl | C#CCC(=O)CCc1ccccc1 | C#CCC(=O)[CH]Cc1ccccc1 + [H] | 3.964 |
| carboxy | C#CCC(=O)CC(=O)O | C#CCC(=O)[CH]C(=O)O + [H] | 4.004 |
| carboxymethyl | C#CCC(=O)CCC(=O)O | C#CCC(=O)[CH]CC(=O)O + [H] | 4.064 |
| aminomethyl | C#CCC(=O)CCN | C#CCC(=O)[CH]CN + [H] | 4.080 |
| nitro | C#CCC(=O)C[N+](=O)[O-] | C#CCC(=O)[CH][N+](=O)[O-] + [H] | 4.159 |
| H | (2-oxopropyl)acetylene (C#CCC(C)=O) | C#CCC([CH2])=O + [H] | 4.161 |
| trifluoromethyl | C#CCC(=O)CC(F)(F)F | C#CCC(=O)[CH]C(F)(F)F + [H] | 4.253 |
| methylsulfonyl | C#CCC(=O)CS(C)(=O)=O | C#CCC(=O)[CH]S(C)(=O)=O + [H] | 4.352 |

| substituent | molecule | product | bond dissociation enthalpy (eV) |
| --- | --- | --- | --- |
| dimethylamino | CSc1csc(N(C)C)n1 | CSc1[c]sc(N(C)C)n1 + [H] | 4.918 |
| amino | CSc1csc(N)n1 | CSc1[c]sc(N)n1 + [H] | 4.983 |
| mercapto | CSc1csc(S)n1 | CSc1[c]sc(S)n1 + [H] | 5.080 |
| hydroxy | CSc1csc(O)n1 | CSc1[c]sc(O)n1 + [H] | 5.125 |
| aminomethyl | CSc1csc(CN)n1 | CSc1[c]sc(CN)n1 + [H] | 5.133 |
| acetyl | CSc1csc(C(C)=O)n1 | CSc1[c]sc(C(C)=O)n1 + [H] | 5.136 |
| benzyl | CSc1csc(Cc2ccccc2)n1 | CSc1[c]sc(Cc2ccccc2)n1 + [H] | 5.138 |
| formyl | CSc1csc(C=O)n1 | CSc1[c]sc(C=O)n1 + [H] | 5.139 |
| cyclopropyl | CSc1csc(C2CC2)n1 | CSc1[c]sc(C2CC2)n1 + [H] | 5.149 |
| hydroxymethyl | CSc1csc(CO)n1 | CSc1[c]sc(CO)n1 + [H] | 5.156 |
| vinyl | C=Cc1nc(SC)cs1 | C=Cc1nc(SC)[c]s1 + [H] | 5.165 |
| methyl | CSc1csc(C)n1 | CSc1[c]sc(C)n1 + [H] | 5.166 |
| acetamido | CSc1csc(NC(C)=O)n1 | CSc1[c]sc(NC(C)=O)n1 + [H] | 5.166 |
| acetoxy | CSc1csc(OC(C)=O)n1 | CSc1[c]sc(OC(C)=O)n1 + [H] | 5.167 |
| ethynyl | C#Cc1nc(SC)cs1 | C#Cc1nc(SC)[c]s1 + [H] | 5.167 |
| tert-butyl | CSc1csc(C(C)(C)C)n1 | CSc1[c]sc(C(C)(C)C)n1 + [H] | 5.168 |
| nitro | CSc1csc([N+](=O)[O-])n1 | CSc1[c]sc([N+](=O)[O-])n1 + [H] | 5.168 |
| phenyl | CSc1csc(-c2ccccc2)n1 | CSc1[c]sc(-c2ccccc2)n1 + [H] | 5.169 |
| methylthio | CSc1csc(SC)n1 | CSc1[c]sc(SC)n1 + [H] | 5.169 |
| methoxycarbonyl | COC(=O)c1nc(SC)cs1 | COC(=O)c1nc(SC)[c]s1 + [H] | 5.171 |
| ethyl | CCc1nc(SC)cs1 | CCc1nc(SC)[c]s1 + [H] | 5.171 |
| bromo | CSc1csc(Br)n1 | CSc1[c]sc(Br)n1 + [H] | 5.171 |
| isopropyl | CSc1csc(C(C)C)n1 | CSc1[c]sc(C(C)C)n1 + [H] | 5.172 |
| methylsulfonyl | CSc1csc(S(C)(=O)=O)n1 | CSc1[c]sc(S(C)(=O)=O)n1 + [H] | 5.173 |
| methoxy | COc1nc(SC)cs1 | COc1nc(SC)[c]s1 + [H] | 5.174 |
| chloro | CSc1csc(Cl)n1 | CSc1[c]sc(Cl)n1 + [H] | 5.174 |
| carbamoyl | CSc1csc(C(N)=O)n1 | CSc1[c]sc(C(N)=O)n1 + [H] | 5.174 |
| H | CSc1cscn1 | CSc1[c]scn1 + [H] | 5.188 |
| fluoro | CSc1csc(F)n1 | CSc1[c]sc(F)n1 + [H] | 5.188 |
| carboxy | CSc1csc(C(=O)O)n1 | CSc1[c]sc(C(=O)O)n1 + [H] | 5.189 |
| cyano | CSc1csc(C#N)n1 | CSc1[c]sc(C#N)n1 + [H] | 5.189 |
| trifluoromethyl | CSc1csc(C(F)(F)F)n1 | CSc1[c]sc(C(F)(F)F)n1 + [H] | 5.196 |

Oxime formation with NO

| substituent | molecule | product | reaction enthalpy (eV) |
| --- | --- | --- | --- |
| phenoxy | CC(CC=O)Oc1ccccc1 | CC(CC=NO)Oc1ccccc1 + O | -0.582 |
| methoxy | COC(C)CC=O | COC(C)CC=NO + O | -0.578 |
| 4-aminophenyl | CC(CC=O)c1ccc(N)cc1 | CC(CC=NO)c1ccc(N)cc1 + O | -0.571 |
| trifluoromethoxy | CC(CC=O)OC(F)(F)F | CC(CC=NO)OC(F)(F)F + O | -0.569 |
| chloro | CC(Cl)CC=O | CC(Cl)CC=NO + O | -0.569 |
| acetoxy | CC(=O)OC(C)CC=O | CC(=O)OC(C)CC=NO + O | -0.567 |
| 4-fluorophenyl | CC(CC=O)c1ccc(F)cc1 | CC(CC=NO)c1ccc(F)cc1 + O | -0.567 |
| propynyl | CC#CC(C)CC=O | CC#CC(C)CC=NO + O | -0.567 |
| carboxymethyl | CC(CC=O)CC(=O)O | CC(CC=NO)CC(=O)O + O | -0.564 |
| isopropenyl | C=C(C)C(C)CC=O | C=C(C)C(C)CC=NO + O | -0.564 |
| isopropyl | CC(C)C(C)CC=O | CC(C)C(C)CC=NO + O | -0.564 |
| 2-thienyl | CC(CC=O)c1cccs1 | CC(CC=NO)c1cccs1 + O | -0.562 |
| bromo | CC(Br)CC=O | CC(Br)CC=NO + O | -0.561 |
| 4-chlorophenyl | CC(CC=O)c1ccc(Cl)cc1 | CC(CC=NO)c1ccc(Cl)cc1 + O | -0.561 |
| 4-pyridyl | CC(CC=O)c1ccncc1 | CC(CC=NO)c1ccncc1 + O | -0.560 |
| vinyl | C=CC(C)CC=O | C=CC(C)CC=NO + O | -0.559 |
| cyclobutyl | CC(CC=O)C1CCC1 | CC(CC=NO)C1CCC1 + O | -0.558 |
| 4-methylphenyl | Cc1ccc(C(C)CC=O)cc1 | Cc1ccc(C(C)CC=NO)cc1 + O | -0.556 |
| 4-cyanophenyl | CC(CC=O)c1ccc(C#N)cc1 | CC(CC=NO)c1ccc(C#N)cc1 + O | -0.556 |
| benzyl | CC(CC=O)Cc1ccccc1 | CC(CC=NO)Cc1ccccc1 + O | -0.556 |
| methoxymethyl | COCC(C)CC=O | COCC(C)CC=NO + O | -0.551 |
| methylthio | CSC(C)CC=O | CSC(C)CC=NO + O | -0.551 |
| trimethylsilyl | CC(CC=O)[Si](C)(C)C | CC(CC=NO)[Si](C)(C)C + O | -0.550 |
| cyano | CC(C#N)CC=O | CC(C#N)CC=NO + O | -0.550 |
| silyl | CC([SiH3])CC=O | CC([SiH3])CC=NO + O | -0.547 |
| H | CCCC=O | CCCC=NO + O | -0.545 |
| ethyl | CCC(C)CC=O | CCC(C)CC=NO + O | -0.540 |
| dimethylphosphino | CC(CC=O)P(C)C | CC(CC=NO)P(C)C + O | -0.536 |
| cyanomethyl | CC(CC#N)CC=O | CC(CC#N)CC=NO + O | -0.533 |
| trifluoromethyl | CC(CC=O)C(F)(F)F | CC(CC=NO)C(F)(F)F + O | -0.533 |
| carboxy | CC(CC=O)C(=O)O | CC(CC=NO)C(=O)O + O | -0.531 |
| aminomethyl | CC(CN)CC=O | CC(CN)CC=NO + O | -0.529 |
| difluoromethyl | CC(CC=O)C(F)F | CC(CC=NO)C(F)F + O | -0.526 |
| dihydroxyboryl | CC(CC=O)B(O)O | CC(CC=NO)B(O)O + O | -0.526 |
| propargyl | C#CCC(C)CC=O | C#CCC(C)CC=NO + O | -0.526 |
| mercapto | CC(S)CC=O | CC(S)CC=NO + O | -0.525 |
| fluoromethyl | CC(CF)CC=O | CC(CF)CC=NO + O | -0.522 |
| hydroxymethyl | CC(CO)CC=O | CC(CO)CC=NO + O | -0.521 |
| amino | CC(N)CC=O | CC(N)CC=NO + O | -0.506 |
| hydroxy | CC(O)CC=O | CC(O)CC=NO + O | -0.477 |